Relaxed molecules: calculated positions (Å); atoms in the order of the SMILES, hydrogens last

32
C15H14FNO
N -4.24 0.72 -3.72
C -3.34 0.63 -2.65
C -2.31 -0.30 -2.66
C -1.46 -0.43 -1.57
C -1.62 0.36 -0.42
C -0.68 0.20 0.69
C -0.40 1.18 1.56
O 0.43 1.13 2.63
C 1.02 -0.12 2.93
C 2.12 -0.52 1.97
C 2.37 -1.86 1.71
C 3.40 -2.24 0.86
C 4.17 -1.25 0.27
F 5.16 -1.61 -0.56
C 3.94 0.09 0.50
C 2.91 0.45 1.36
C -2.68 1.27 -0.41
C -3.52 1.41 -1.50
H -3.85 0.43 -4.60
H -4.68 1.62 -3.80
H -2.16 -0.93 -3.53
H -0.66 -1.15 -1.60
H -0.17 -0.75 0.77
H -0.82 2.17 1.46
H 1.42 -0.01 3.93
H 0.24 -0.90 2.95
H 1.75 -2.62 2.17
H 3.61 -3.28 0.65
H 4.56 0.83 0.02
H 2.71 1.50 1.55
H -2.86 1.87 0.47
H -4.34 2.12 -1.46

Bonds of each atom but hydrogen, with their lengths:
N1: C2 1.40, H19 1.01, H20 1.00
C2: N1 1.40, C3 1.39, C18 1.40
C3: C2 1.39, C4 1.39, H21 1.08
C4: C3 1.39, C5 1.40, H22 1.08
C5: C4 1.40, C6 1.46, C17 1.40
C6: C5 1.46, C7 1.34, H23 1.08
C7: C6 1.34, O8 1.36, H24 1.08
O8: C7 1.36, C9 1.41
C9: O8 1.41, C10 1.51, H25 1.08, H26 1.10
C10: C9 1.51, C11 1.39, C16 1.39
C11: C10 1.39, C12 1.39, H27 1.08
C12: C11 1.39, C13 1.39, H28 1.08
C13: C12 1.39, F14 1.34, C15 1.38
F14: C13 1.34
C15: C13 1.38, C16 1.39, H29 1.08
C16: C10 1.39, C15 1.39, H30 1.09
C17: C5 1.40, C18 1.38, H31 1.08
C18: C2 1.40, C17 1.38, H32 1.09

Double bond: C6=C7
Aromatic bonds: C2:C3, C2:C18, C3:C4, C4:C5, C5:C17, C10:C11, C10:C16, C11:C12, C12:C13, C13:C15, C15:C16, C17:C18

C6=C7 E: C5 and O8 on opposite sides

SMILES: Nc1ccc(/C=C/OCc2ccc(F)cc2)cc1


26
C14H10OS
C -2.06 -0.10 1.78
C -1.30 -1.23 1.53
C -0.23 -1.18 0.64
C 0.57 -2.37 0.39
C 0.52 -3.65 0.86
C 1.59 -4.36 0.23
C 2.21 -3.46 -0.57
O 1.61 -2.24 -0.49
C 0.06 0.02 -0.01
C -0.71 1.17 0.23
C -0.38 2.41 -0.47
C 0.24 2.57 -1.68
C 0.40 3.93 -2.06
C -0.10 4.79 -1.12
S -0.76 3.95 0.21
C -1.77 1.10 1.13
H -2.89 -0.15 2.47
H -1.53 -2.16 2.04
H -0.19 -4.04 1.56
H 1.86 -5.39 0.36
H 3.06 -3.52 -1.23
H 0.90 0.07 -0.68
H 0.55 1.74 -2.30
H 0.86 4.26 -2.98
H -0.11 5.87 -1.14
H -2.38 1.97 1.31

Bonds of each atom but hydrogen, with their lengths:
C1: C2 1.38, C16 1.40, H17 1.08
C2: C1 1.38, C3 1.39, H18 1.09
C3: C2 1.39, C4 1.46, C9 1.40
C4: C3 1.46, C5 1.36, O8 1.37
C5: C4 1.36, C6 1.43, H19 1.07
C6: C5 1.43, C7 1.35, H20 1.07
C7: C6 1.35, O8 1.36, H21 1.08
O8: C4 1.37, C7 1.36
C9: C3 1.40, C10 1.40, H22 1.08
C10: C9 1.40, C11 1.46, C16 1.39
C11: C10 1.46, C12 1.37, S15 1.73
C12: C11 1.37, C13 1.42, H23 1.08
C13: C12 1.42, C14 1.37, H24 1.08
C14: C13 1.37, S15 1.71, H25 1.08
S15: C11 1.73, C14 1.71
C16: C1 1.40, C10 1.39, H26 1.08

Aromatic bonds: C1:C2, C1:C16, C2:C3, C3:C9, C4:C5, C4:O8, C5:C6, C6:C7, C7:O8, C9:C10, C10:C16, C11:C12, C11:S15, C12:C13, C13:C14, C14:S15

SMILES: c1cc(-c2ccco2)cc(-c2cccs2)c1